## Bonds broken and formed, calculated (isolated molecules, 298.15 K, bond dissociation enthalpies in kcal/mol, ±0.5 kcal/mol)

CC(C)(C)CC1CC1 + S (hydrogen sulfide) → CS (methanethiol) + CC(C)CC1CC1; broken C-C in CC(C)(C)CC1CC1 87.2, S-H in S (hydrogen sulfide) 90.9; formed C-S in CS (methanethiol) 74.4, C-H in CC(C)CC1CC1 97.0; ΔH 178.1 - 171.4 = 6.7 kcal/mol

CC(C)(C)N + ClCl (chlorine) → CC(C)(N)CCl + Cl (hydrogen chloride); broken C-H in CC(C)(C)N 101.7, Cl-Cl in ClCl (chlorine) 57.8; formed C-Cl in CC(C)(N)CCl 85.9, H-Cl in Cl (hydrogen chloride) 103.0; ΔH 159.5 - 188.9 = -29.4 kcal/mol